Geometry, calculated (isolated molecules, Å, at the energy minimum)

N=C(Cc1ccc(N)cc1)OCCl, C9H11ClN2O

24
N=C(Cc1ccc(N)cc1)OCCl C9H11ClN2O
N 0.80 2.03 -0.40
H 2.88 3.15 -1.40
H -2.34 -1.88 -1.91
C -2.58 -1.56 0.20
H -4.39 -1.92 -0.63
C 1.70 1.16 -0.17
C 1.56 -0.31 0.12
C -0.60 -0.77 1.34
H -0.12 -0.46 2.26
H 2.78 3.50 0.34
C -0.52 -1.18 -1.01
H -4.44 -1.64 1.00
N -3.90 -2.01 0.24
O 3.01 1.51 -0.16
H 2.12 -0.85 -0.64
C 3.24 2.88 -0.42
H -2.47 -1.16 2.31
C -1.86 -1.57 -0.99
H 2.05 -0.51 1.07
C -1.93 -1.16 1.37
H -0.11 1.59 -0.36
C 0.13 -0.77 0.15
H 0.02 -1.19 -1.95
Cl 4.99 3.12 -0.37

Rotational constants (GHz): 3.014, 0.224, 0.222

N[C@H](O)C(=O)Cc1ccc([N+](=O)[O-])cc1, C9H10N2O4

25
N[C@H](O)C(=O)Cc1ccc([N+](=O)[O-])cc1 C9H10N2O4
C -1.69 0.55 -0.17
O 2.02 0.32 3.11
H 0.80 -1.52 -1.16
C 0.04 0.12 -2.31
N 2.24 -1.38 1.46
C -0.78 -0.51 -0.12
C 1.49 -0.26 1.95
H -1.70 -1.61 1.48
H 2.40 -2.04 2.21
O -0.15 1.82 -4.41
C -0.71 -1.38 1.10
O -0.44 -0.50 3.31
O -1.75 2.94 -3.49
H -2.45 2.21 -1.33
N -0.93 2.04 -3.50
H 1.32 0.29 3.78
H 0.70 -0.03 -3.16
H -2.36 0.71 0.66
H 1.46 0.49 1.16
C 0.09 -0.71 -1.20
C 0.05 -0.70 2.22
C -1.75 1.39 -1.27
C -0.88 1.15 -2.33
H 3.16 -1.07 1.15
H -0.19 -2.31 0.86

Rotational constants (GHz): 1.348, 0.279, 0.264

C#C[C@H]1[C@@H](C(F)(F)F)S[C@H]1O, C6H5F3OS

16
C#C[C@H]1[C@@H](C(F)(F)F)S[C@H]1O C6H5F3OS
C -1.21 0.12 -0.33
C 1.10 1.11 0.26
C 2.19 1.48 -0.10
F 0.40 -1.19 -1.50
F -1.58 -1.03 -2.34
H -0.33 -0.47 2.65
C -0.19 -0.65 1.59
H 1.09 -1.66 0.56
H -0.69 1.42 1.29
H 3.14 1.82 -0.42
C -0.65 -0.36 -1.65
F -0.25 0.66 -2.40
O 0.91 -1.49 1.49
S -1.73 -1.24 0.76
H -2.00 0.83 -0.57
C -0.19 0.63 0.71

Rotational constants (GHz): 1.201, 1.048, 0.711

C#C[C@@H]1[C@@H](C(F)(F)F)S[C@H]1O, C6H5F3OS

16
C#C[C@@H]1[C@@H](C(F)(F)F)S[C@H]1O C6H5F3OS
H 0.28 0.37 1.27
C -1.56 -0.45 0.63
C 0.76 -1.40 0.21
H -0.48 0.39 -1.67
H 0.23 -2.24 -0.23
F 1.34 2.32 0.23
C 0.25 0.54 -0.88
H 1.76 -2.66 1.28
H -3.76 -0.90 0.88
S 1.72 -0.51 -1.10
C -2.73 -0.69 0.76
F -0.64 2.67 -0.54
O 1.43 -1.76 1.37
F 1.03 2.50 -1.89
C 0.51 2.01 -0.76
C -0.14 -0.18 0.43

Rotational constants (GHz): 1.228, 0.821, 0.591

CN(C)C/C=C/C#N, C6H10N2

18
CN(C)C/C=C/C#N C6H10N2
N -1.41 3.73 -2.37
C -0.71 1.76 -0.85
C -1.10 2.84 -1.70
H 0.46 -2.36 1.48
H 1.64 0.33 -0.74
H -0.48 -1.53 -0.86
H -0.66 -1.28 2.34
H -1.72 0.29 -1.95
H 1.08 -1.08 2.53
C -0.74 -0.66 -0.22
C 0.30 -1.33 1.82
H 2.38 -0.10 0.80
C -1.10 0.50 -1.10
H -0.10 1.99 0.01
N 0.32 -0.37 0.73
H 1.86 -1.38 -0.32
H -1.64 -0.95 0.33
C 1.62 -0.38 0.08

Rotational constants (GHz): 5.765, 0.884, 0.838

CC(C)(C)[C@H]1CON[C@@H]1C(F)F, C8H15F2NO

27
CC(C)(C)[C@H]1CON[C@@H]1C(F)F C8H15F2NO
H -0.78 2.23 -0.59
H -0.10 -1.20 -1.99
H -0.32 1.85 -2.24
C 0.79 -0.59 -1.84
C -0.91 -2.38 1.06
C -1.09 -0.94 0.63
H 1.60 -1.24 -1.54
C 0.55 0.50 -0.80
F -0.12 -2.48 2.16
F -0.28 -3.07 0.06
H 0.96 0.86 2.38
H 1.70 2.14 0.06
H 1.05 -0.13 -2.80
C -0.59 1.41 -1.28
H 2.65 0.70 -0.32
O -0.99 0.30 2.53
C 0.08 0.81 1.74
H 1.06 -0.85 0.77
H -1.62 -0.97 -0.32
H -1.52 0.86 -1.42
H -0.17 1.82 1.39
N -1.93 -0.26 1.62
H 2.10 1.77 -1.61
C 1.83 1.33 -0.65
H -1.86 -2.87 1.28
H -2.35 0.55 1.15
C 0.24 -0.16 0.56

Rotational constants (GHz): 1.235, 0.784, 0.609